Bonds broken and formed (calculated, gas phase, 298.15 K, bond dissociation enthalpies in kJ/mol, ±2 kJ/mol)

ClCC=Cc1cccs1 + C (methane) -> CCCl (chloroethane) + C=Cc1cccs1 (2-vinylthiophene): ΔH 17 kJ/mol
  broken: C-C in ClCC=Cc1cccs1 419, C-H in C (methane) 438
  formed: C-C in CCCl (chloroethane) 373, C-H in C=Cc1cccs1 (2-vinylthiophene) 467

OCCCC=S + CCl (chloromethane) -> CC(CO)CC=S + Cl (hydrogen chloride): ΔH -41 kJ/mol
  broken: C-H in OCCCC=S 410, C-Cl in CCl (chloromethane) 350
  formed: C-C in CC(CO)CC=S 370, H-Cl in Cl (hydrogen chloride) 431